# Effects of one substituent (calculated, isolated molecules, 298.15 K, ±2 kJ/mol)

## Bond dissociation enthalpy

{"substituent": "carbamoyl", "molecule": "NC(=O)CNc1cccc(C=O)c1", "product": "NC(=O)C[N]c1cccc(C=O)c1 + [H]", "bond_dissociation_enthalpy_kj_per_mol": 370.7}
{"substituent": "amino", "molecule": "NCNc1cccc(C=O)c1", "product": "NC[N]c1cccc(C=O)c1 + [H]", "bond_dissociation_enthalpy_kj_per_mol": 375.4}
{"substituent": "aminomethyl", "molecule": "NCCNc1cccc(C=O)c1", "product": "NCC[N]c1cccc(C=O)c1 + [H]", "bond_dissociation_enthalpy_kj_per_mol": 377.6}
{"substituent": "methoxy", "molecule": "COCNc1cccc(C=O)c1", "product": "COC[N]c1cccc(C=O)c1 + [H]", "bond_dissociation_enthalpy_kj_per_mol": 382.6}
{"substituent": "methoxycarbonyl", "molecule": "COC(=O)CNc1cccc(C=O)c1", "product": "COC(=O)C[N]c1cccc(C=O)c1 + [H]", "bond_dissociation_enthalpy_kj_per_mol": 387.9}

## Deprotonation enthalpy

{"substituent": "carboxy", "molecule": "C=CCC(=O)C(O)C(=O)O", "product": "C=C[CH-]C(=O)C(O)C(=O)O", "deprotonation_enthalpy_kj_per_mol": 1392.2}
{"substituent": "4-chlorophenyl", "molecule": "C=CCC(=O)C(O)c1ccc(Cl)cc1", "product": "C=C[CH-]C(=O)C(O)c1ccc(Cl)cc1", "deprotonation_enthalpy_kj_per_mol": 1412.4}
{"substituent": "propargyl", "molecule": "C#CCC(O)C(=O)CC=C", "product": "C#CCC(O)C(=O)[CH-]C=C", "deprotonation_enthalpy_kj_per_mol": 1421.8}
{"substituent": "dimethylamino", "molecule": "C=CCC(=O)C(O)N(C)C", "product": "C=C[CH-]C(=O)C(O)N(C)C", "deprotonation_enthalpy_kj_per_mol": 1431.3}
{"substituent": "H", "molecule": "C=CCC(=O)CO", "product": "C=C[CH-]C(=O)CO", "deprotonation_enthalpy_kj_per_mol": 1439.0}

## Loss of water

{"substituent": "methoxycarbonyl", "molecule": "COC(=O)CC(O)(O)c1ccc([N+](=O)[O-])cc1", "product": "COC(=O)C=C(O)c1ccc([N+](=O)[O-])cc1 + O", "reaction_enthalpy_kj_per_mol": 24.9}
{"substituent": "cyano", "molecule": "N#CCC(O)(O)c1ccc([N+](=O)[O-])cc1", "product": "N#CC=C(O)c1ccc([N+](=O)[O-])cc1 + O", "reaction_enthalpy_kj_per_mol": 40.1}
{"substituent": "chloro", "molecule": "O=[N+]([O-])c1ccc(C(O)(O)CCl)cc1", "product": "O=[N+]([O-])c1ccc(C(O)=CCl)cc1 + O", "reaction_enthalpy_kj_per_mol": 55.0}
{"substituent": "carboxymethyl", "molecule": "O=C(O)CCC(O)(O)c1ccc([N+](=O)[O-])cc1", "product": "O=C(O)CC=C(O)c1ccc([N+](=O)[O-])cc1 + O", "reaction_enthalpy_kj_per_mol": 59.0}
{"substituent": "H", "molecule": "CC(O)(O)c1ccc([N+](=O)[O-])cc1", "product": "C=C(O)c1ccc([N+](=O)[O-])cc1 + O", "reaction_enthalpy_kj_per_mol": 64.2}